## Calculated electron affinities of radicals (isolated molecules, 298.15 K, machine-learned potential, ±0.5 kcal/mol)

radical	anion	electron affinity (kcal/mol)
[CH2]C(=O)NCOCC(F)F	[CH2-]C(=O)NCOCC(F)F	48.9
CC(=O)[N]COCC(F)F	CC(=O)[N-]COCC(F)F	75.2
[CH2]C(=O)NN1CCC(S)CC1	[CH2-]C(=O)NN1CCC(S)CC1	44.0
CC(=O)[N]N1CCC(S)CC1	CC(=O)[N-]N1CCC(S)CC1	47.2
CC(=O)NN1CCC([S])CC1	CC(=O)NN1CCC([S-])CC1	58.4
N[C](C(=O)O)C(=O)OCCO	N[C-](C(=O)O)C(=O)OCCO	54.1
NC(C([O])=O)C(=O)OCCO	NC(C(=O)[O-])C(=O)OCCO	102.4
NC(C(=O)O)C(=O)OCC[O]	NC(C(=O)O)C(=O)OCC[O-]	69.7
Cc1ccc(CC([O])CO)cc1	Cc1ccc(CC([O-])CO)cc1	61.7
Cc1ccc(CC(O)C[O])cc1	Cc1ccc(CC(O)C[O-])cc1	58.3
[C]#CCOc1cccc(C(C)=O)c1	[C-]#CCOc1cccc(C(C)=O)c1	83.5
C#CCOc1cccc(C([CH2])=O)c1	C#CCOc1cccc(C([CH2-])=O)c1	50.7